Calculated vibrations (gas phase, harmonic)

O=C(/C=C/CC1CC1)CC1CC1, C11H16O:

Vibrational wavenumbers, cm⁻¹: 29, 44, 63, 87, 90, 136, 158, 198, 225, 290, 343, 356, 371, 480, 532, 542, 670, 758, 776, 777, 812, 814, 839, 860, 861, 906, 922, 953, 968, 980, 1013, 1019, 1049, 1051, 1059, 1074, 1078, 1132, 1140, 1144, 1158, 1200, 1203, 1210, 1227, 1232, 1266, 1271, 1278, 1331, 1352, 1366, 1433, 1437, 1464, 1469, 1477, 1477, 1520, 1522, 1692, 1734, 3010, 3023, 3042, 3063, 3141, 3142, 3147, 3147, 3153, 3161, 3184, 3185, 3228, 3229, 3242, 3242
Zero-point energy: 153.3 kcal/mol
Entropy at 298.15 K (vibrations below 60 cm^-1 counted as 60): 474.2 J/(mol K)
Rotational constants (GHz): 2.779, 0.319, 0.303

O=C(/C=C\CC1CC1)CC1CC1, C11H16O:

Vibrational wavenumbers, cm⁻¹: 20, 37, 54, 73, 81, 119, 176, 233, 272, 323, 352, 369, 383, 437, 478, 587, 721, 739, 779, 790, 814, 820, 842, 847, 881, 903, 914, 960, 972, 985, 1008, 1024, 1037, 1051, 1056, 1075, 1083, 1093, 1133, 1138, 1154, 1167, 1200, 1206, 1226, 1230, 1259, 1265, 1296, 1319, 1338, 1419, 1430, 1456, 1462, 1473, 1476, 1487, 1518, 1522, 1674, 1747, 3010, 3036, 3052, 3124, 3138, 3142, 3144, 3147, 3148, 3155, 3162, 3186, 3228, 3231, 3242, 3244
Zero-point energy: 153.5 kcal/mol
Entropy at 298.15 K (vibrations below 60 cm^-1 counted as 60): 473.0 J/(mol K)
Rotational constants (GHz): 2.300, 0.381, 0.356

C=Cc1c(SC)ccc(C(C)=O)c1/C=N\c1cc(O)ncn1, C16H15N3O2S:

Vibrational wavenumbers, cm⁻¹: 20, 25, 46, 50, 62, 72, 88, 103, 114, 135, 142, 154, 167, 193, 215, 229, 265, 278, 302, 309, 357, 393, 418, 427, 460, 472, 482, 526, 538, 549, 566, 573, 603, 606, 616, 671, 682, 718, 728, 759, 794, 815, 830, 843, 865, 882, 928, 943, 953, 976, 981, 981, 993, 997, 1000, 1004, 1015, 1043, 1069, 1146, 1153, 1183, 1204, 1211, 1222, 1264, 1287, 1304, 1318, 1325, 1354, 1370, 1390, 1394, 1420, 1454, 1466, 1473, 1473, 1483, 1486, 1494, 1501, 1601, 1605, 1612, 1659, 1679, 1699, 1747, 3048, 3051, 3121, 3148, 3149, 3151, 3161, 3164, 3167, 3183, 3195, 3210, 3234, 3241, 3780
Zero-point energy: 177.3 kcal/mol
Entropy at 298.15 K (vibrations below 60 cm^-1 counted as 60): 633.8 J/(mol K)
Rotational constants (GHz): 0.303, 0.251, 0.187

C#CCOC(=O)OCc1ccc(C#N)cc1, C12H9NO3:

Vibrational wavenumbers, cm⁻¹: 17, 25, 50, 58, 89, 103, 140, 189, 215, 232, 282, 299, 335, 391, 407, 415, 444, 526, 548, 573, 636, 646, 655, 692, 695, 706, 761, 806, 834, 856, 874, 907, 949, 979, 994, 1004, 1017, 1043, 1052, 1131, 1147, 1200, 1219, 1245, 1285, 1304, 1318, 1324, 1356, 1403, 1425, 1446, 1486, 1500, 1549, 1615, 1662, 1803, 2186, 2281, 3093, 3093, 3151, 3155, 3186, 3203, 3212, 3216, 3464
Zero-point energy: 115.9 kcal/mol
Entropy at 298.15 K (vibrations below 60 cm^-1 counted as 60): 512.5 J/(mol K)
Rotational constants (GHz): 0.892, 0.284, 0.239

O=[N+]([O-])c1nsc(/C=N/c2ccncc2)n1, C8H5N5O2S:

Vibrational wavenumbers, cm⁻¹: 2, 31, 48, 54, 112, 152, 191, 204, 263, 303, 347, 388, 413, 464, 520, 544, 582, 589, 648, 674, 708, 718, 754, 790, 817, 841, 865, 871, 883, 977, 981, 984, 1004, 1007, 1081, 1103, 1229, 1248, 1258, 1263, 1305, 1334, 1358, 1382, 1443, 1452, 1521, 1543, 1608, 1623, 1634, 1678, 3095, 3178, 3182, 3201, 3214
Zero-point energy: 85.3 kcal/mol
Entropy at 298.15 K (vibrations below 60 cm^-1 counted as 60): 485.1 J/(mol K)
Rotational constants (GHz): 1.766, 0.177, 0.164

CC(C)(C)[C@H]1CCOC[C@]1(S)B(O)O, C9H19BO3S:

Vibrational wavenumbers, cm⁻¹: 63, 79, 111, 140, 160, 179, 197, 239, 247, 273, 283, 287, 297, 311, 320, 340, 358, 385, 391, 432, 458, 489, 511, 540, 559, 610, 633, 671, 678, 784, 812, 847, 888, 919, 943, 954, 959, 973, 998, 1002, 1034, 1040, 1046, 1062, 1070, 1088, 1126, 1133, 1176, 1227, 1240, 1260, 1278, 1296, 1327, 1349, 1369, 1378, 1391, 1393, 1399, 1400, 1418, 1427, 1430, 1479, 1493, 1495, 1496, 1504, 1512, 1514, 1520, 1532, 2689, 2986, 2992, 2999, 3025, 3029, 3037, 3045, 3093, 3096, 3096, 3102, 3104, 3107, 3110, 3122, 3135, 3774, 3850
Zero-point energy: 178.1 kcal/mol
Entropy at 298.15 K (vibrations below 60 cm^-1 counted as 60): 501.8 J/(mol K)
Rotational constants (GHz): 0.675, 0.619, 0.477